Reaction thermochemistry (calculated, gas phase, 298.15 K, ±0.7 kcal/mol):

{"reaction": "O=CCCCC1CC1 + CN ⇌ CN=CCCCC1CC1 + O", "reaction_enthalpy_kcal_per_mol": -4.2}
{"reaction": "O=CCCCC1CC1 + NO ⇌ ON=CCCCC1CC1 + O", "reaction_enthalpy_kcal_per_mol": -12.5}
{"reaction": "Nc1c[nH]c2cc(Br)ccc12 + ClCl ⇌ Nc1c[nH]c2cc(Br)cc(Cl)c12 + Cl", "reaction_enthalpy_kcal_per_mol": -29.2}
{"reaction": "Nc1c[nH]c2cc(Br)ccc12 + ClCl ⇌ Nc1c(Cl)[nH]c2cc(Br)ccc12 + Cl", "reaction_enthalpy_kcal_per_mol": -28.5}
{"reaction": "O=S(=O)(CF)NCCc1ccccc1 + O[N+](=O)[O-] ⇌ O=[N+]([O-])c1cccc(CCNS(=O)(=O)CF)c1 + O", "reaction_enthalpy_kcal_per_mol": -30.1}
{"reaction": "O=S(=O)(CF)NCCc1ccccc1 + C ⇌ CCNS(=O)(=O)CF + Cc1ccccc1", "reaction_enthalpy_kcal_per_mol": 4.5}